# Bond lengths and angles (computed, isolated molecules, atoms numbered as in the SMILES, hydrogens last)

## FC(F)[C@H]1CCC=C1CCl

bond	length (Å)
F1-C2	1.361
C2-F3	1.363
C2-C4	1.512
C4-C5	1.542
C5-C6	1.540
C6-C7	1.501
C7=C8	1.335
C8-C9	1.484
C9-Cl10	1.801
C8-C4	1.513

angle	value (degrees)
F1-C2-F3	106.7
F1-C2-C4	110.8
F3-C2-C4	110.9
C2-C4-C5	111.1
C2-C4-C8	112.6
C5-C4-C8	103.0
C4-C5-C6	105.6
C5-C6-C7	102.8
C6-C7-C8	112.5
C7-C8-C9	125.5
C7-C8-C4	111.1
C9-C8-C4	123.4
C8-C9-Cl10	110.5

## CC(=O)OC[C@H](C(=O)O)S(C)(=O)=O

bond	length (Å)
C1-C2	1.493
C2=O3	1.202
C2-O4	1.359
O4-C5	1.423
C5-C6	1.529
C6-C7	1.511
C7=O8	1.205
C7-O9	1.334
C6-S10	1.807
S10-C11	1.762
S10=O12	1.432
S10=O13	1.432

angle	value (degrees)
C1-C2-O3	126.7
C1-C2-O4	110.8
O3-C2-O4	122.4
C2-O4-C5	115.0
O4-C5-C6	112.8
C5-C6-C7	109.5
C5-C6-S10	114.1
C7-C6-S10	108.1
C6-C7-O8	123.6
C6-C7-O9	112.2
O8-C7-O9	124.2
C6-S10-C11	104.6
C6-S10-O12	106.6
C6-S10-O13	107.2

## OC(O)[C@H](O)Cc1ccc(Cl)cc1

bond	length (Å)
O1-C2	1.393
C2-O3	1.416
C2-C4	1.523
C4-O5	1.420
C4-C6	1.526
C6-C7	1.504
C7:C8	1.395
C8:C9	1.390
C9:C10	1.388
C10-Cl11	1.732
C10:C12	1.388
C12:C13	1.390
C13:C7	1.394

angle	value (degrees)
O1-C2-O3	111.3
O1-C2-C4	110.9
O3-C2-C4	105.9
C2-C4-O5	108.2
C2-C4-C6	113.5
O5-C4-C6	111.5
C4-C6-C7	112.3
C6-C7-C8	120.6
C6-C7-C13	120.9
C8-C7-C13	118.5
C7-C8-C9	121.2
C8-C9-C10	119.1
C9-C10-Cl11	119.5
C9-C10-C12	121.0